Conformers, computed (isolated molecules, atoms numbered as in the SMILES, hydrogens last, ±0.004 eV)

COC(=O)/N=C\C=C\C1CCC1

conformer: shape | relative energy (eV)
- 1: C1-O2-C3-O4 -1°; O2-C3-N5-C6 103°; N5-C6-C7-C8 -179°; C7-C8-C9-C10 130° | 0.000
- 2: C1-O2-C3-O4 0°; O2-C3-N5-C6 110°; N5-C6-C7-C8 -178°; C7-C8-C9-C10 -129° | 0.001
- 3: C1-O2-C3-O4 0°; O2-C3-N5-C6 -110°; N5-C6-C7-C8 178°; C7-C8-C9-C10 116° | 0.010
- 4: C1-O2-C3-O4 0°; O2-C3-N5-C6 108°; N5-C6-C7-C8 -179°; C7-C8-C9-C10 131° | 0.039
- 5: C1-O2-C3-O4 -1°; O2-C3-N5-C6 107°; N5-C6-C7-C8 -180°; C7-C8-C9-C10 -49° | 0.071

CC(C)/C(Cc1ccc(N)cc1)=N/O

- 1: C1-C2-C4-C5 78°; C2-C4-C5-C6 80°; C4-C5-C6-C7 63°; C8-C9-N10-H26 -156°; C4-N13-O14-H30 -178° | 0.000
- 2: C1-C2-C4-C5 157°; C2-C4-C5-C6 -80°; C4-C5-C6-C7 122°; C8-C9-N10-H26 28°; C4-N13-O14-H30 177° | 0.001
- 3: C1-C2-C4-C5 -55°; C2-C4-C5-C6 89°; C4-C5-C6-C7 -135°; C8-C9-N10-H26 -156°; C4-N13-O14-H30 -177° | 0.003
- 4: C1-C2-C4-C5 -80°; C2-C4-C5-C6 76°; C4-C5-C6-C7 58°; C8-C9-N10-H26 156°; C4-N13-O14-H30 -177° | 0.020
- 5: C1-C2-C4-C5 118°; C2-C4-C5-C6 72°; C4-C5-C6-C7 67°; C8-C9-N10-H26 28°; C4-N13-O14-H30 -178° | 0.035

CS(=O)(=O)CC#CC(=O)O

- 1: C1-S2-C5-C6 -57°; C7-C8-O10-H16 179° | 0.000
- 2: C1-S2-C5-C6 57°; C7-C8-O10-H16 180° | 0.009
- 3: C1-S2-C5-C6 -179°; C7-C8-O10-H16 179° | 0.111
- 4: C1-S2-C5-C6 64°; C7-C8-O10-H16 0° | 0.118
- 5: C1-S2-C5-C6 -180°; C7-C8-O10-H16 0° | 0.180

Oc1cncc2c1NCCC2

- 1: H12-O1-C2-C3 1° | 0.000
- 2: H12-O1-C2-C3 139° | 0.086

CC(=O)/N=C/C=C\c1cccs1

- 1: C1-C2-N4-C5 143°; N4-C5-C6-C7 178°; C6-C7-C8-C9 178° | 0.000
- 2: C1-C2-N4-C5 140°; N4-C5-C6-C7 175°; C6-C7-C8-C9 175° | 0.001
- 3: C1-C2-N4-C5 -141°; N4-C5-C6-C7 170°; C6-C7-C8-C9 -31° | 0.003
- 4: C1-C2-N4-C5 141°; N4-C5-C6-C7 171°; C6-C7-C8-C9 -32° | 0.030

CC(=O)/N=C\C=C/c1cccs1

- 1: C1-C2-N4-C5 -106°; N4-C5-C6-C7 171°; C6-C7-C8-C9 174° | 0.000
- 2: C1-C2-N4-C5 114°; N4-C5-C6-C7 172°; C6-C7-C8-C9 -35° | 0.015
- 3: C1-C2-N4-C5 -107°; N4-C5-C6-C7 166°; C6-C7-C8-C9 -32° | 0.015